# Bonds broken and formed, calculated (isolated molecules, 298.15 K, bond dissociation enthalpies in kJ/mol, machine-learned potential, ±2 kJ/mol)

O=Cc1ccc(C(F)(F)F)nn1 + OO (hydrogen peroxide) → O (water) + O=C(O)c1ccc(C(F)(F)F)nn1: ΔH -365 kJ/mol
  broken: H-C in O=Cc1ccc(C(F)(F)F)nn1 395, O-O in OO (hydrogen peroxide) 210
  formed: H-O in O (water) 496, C-O in O=C(O)c1ccc(C(F)(F)F)nn1 474